# Bond lengths and angles (computed, isolated molecules, atoms numbered as in the SMILES, hydrogens last)

## NS(=O)(=O)c1cccc(CCCc2cnnc3cnsc23)c1

{"bond": "N1-S2", "length_angstrom": 1.637}
{"bond": "S2=O3", "length_angstrom": 1.428}
{"bond": "S2=O4", "length_angstrom": 1.428}
{"bond": "S2-C5", "length_angstrom": 1.765}
{"bond": "C5:C6", "length_angstrom": 1.389}
{"bond": "C6:C7", "length_angstrom": 1.391}
{"bond": "C7:C8", "length_angstrom": 1.391}
{"bond": "C8:C9", "length_angstrom": 1.396}
{"bond": "C9-C10", "length_angstrom": 1.506}
{"bond": "C10-C11", "length_angstrom": 1.534}
{"bond": "C11-C12", "length_angstrom": 1.535}
{"bond": "C12-C13", "length_angstrom": 1.499}
{"bond": "C13:C14", "length_angstrom": 1.389}
{"bond": "C14:N15", "length_angstrom": 1.347}
{"bond": "N15:N16", "length_angstrom": 1.316}
{"bond": "N16:C17", "length_angstrom": 1.339}
{"bond": "C17:C18", "length_angstrom": 1.438}
{"bond": "C18:N19", "length_angstrom": 1.301}
{"bond": "N19:S20", "length_angstrom": 1.675}
{"bond": "S20:C21", "length_angstrom": 1.718}
{"bond": "C9:C22", "length_angstrom": 1.392}
{"bond": "C22:C5", "length_angstrom": 1.390}
{"bond": "C21:C13", "length_angstrom": 1.392}
{"bond": "C21:C17", "length_angstrom": 1.406}

{"angle": "N1-S2-O3", "value_degrees": 110.3}
{"angle": "N1-S2-O4", "value_degrees": 106.0}
{"angle": "N1-S2-C5", "value_degrees": 102.0}
{"angle": "O3-S2-O4", "value_degrees": 121.5}
{"angle": "O3-S2-C5", "value_degrees": 106.6}
{"angle": "O4-S2-C5", "value_degrees": 108.7}
{"angle": "S2-C5-C6", "value_degrees": 120.2}
{"angle": "S2-C5-C22", "value_degrees": 118.4}
{"angle": "C6-C5-C22", "value_degrees": 121.3}
{"angle": "C5-C6-C7", "value_degrees": 118.6}
{"angle": "C6-C7-C8", "value_degrees": 120.4}
{"angle": "C7-C8-C9", "value_degrees": 121.0}
{"angle": "C8-C9-C10", "value_degrees": 121.6}
{"angle": "C8-C9-C22", "value_degrees": 118.4}

## CO[C@@H]1CCc2c(Cl)ncnc21

{"bond": "C1-O2", "length_angstrom": 1.417}
{"bond": "O2-C3", "length_angstrom": 1.417}
{"bond": "C3-C4", "length_angstrom": 1.529}
{"bond": "C4-C5", "length_angstrom": 1.544}
{"bond": "C5-C6", "length_angstrom": 1.498}
{"bond": "C6:C7", "length_angstrom": 1.383}
{"bond": "C7-Cl8", "length_angstrom": 1.725}
{"bond": "C7:N9", "length_angstrom": 1.324}
{"bond": "N9:C10", "length_angstrom": 1.335}
{"bond": "C10:N11", "length_angstrom": 1.335}
{"bond": "N11:C12", "length_angstrom": 1.331}
{"bond": "C12-C3", "length_angstrom": 1.514}
{"bond": "C12:C6", "length_angstrom": 1.390}

{"angle": "C1-O2-C3", "value_degrees": 113.0}
{"angle": "O2-C3-C4", "value_degrees": 107.8}
{"angle": "O2-C3-C12", "value_degrees": 110.4}
{"angle": "C4-C3-C12", "value_degrees": 102.2}
{"angle": "C3-C4-C5", "value_degrees": 106.0}
{"angle": "C4-C5-C6", "value_degrees": 102.1}
{"angle": "C5-C6-C7", "value_degrees": 133.1}
{"angle": "C5-C6-C12", "value_degrees": 111.5}
{"angle": "C7-C6-C12", "value_degrees": 115.4}
{"angle": "C6-C7-Cl8", "value_degrees": 120.1}
{"angle": "C6-C7-N9", "value_degrees": 122.5}
{"angle": "Cl8-C7-N9", "value_degrees": 117.4}
{"angle": "C7-N9-C10", "value_degrees": 116.4}
{"angle": "N9-C10-N11", "value_degrees": 127.3}

## NCC/C=N/CN

{"bond": "N1-C2", "length_angstrom": 1.460}
{"bond": "C2-C3", "length_angstrom": 1.517}
{"bond": "C3-C4", "length_angstrom": 1.497}
{"bond": "C4=N5", "length_angstrom": 1.269}
{"bond": "N5-C6", "length_angstrom": 1.461}
{"bond": "C6-N7", "length_angstrom": 1.444}

{"angle": "N1-C2-C3", "value_degrees": 110.4}
{"angle": "C2-C3-C4", "value_degrees": 114.5}
{"angle": "C3-C4-N5", "value_degrees": 123.1}
{"angle": "C4-N5-C6", "value_degrees": 116.8}
{"angle": "N5-C6-N7", "value_degrees": 113.2}

## NCC/C=N\CN

{"bond": "N1-C2", "length_angstrom": 1.463}
{"bond": "C2-C3", "length_angstrom": 1.527}
{"bond": "C3-C4", "length_angstrom": 1.505}
{"bond": "C4=N5", "length_angstrom": 1.272}
{"bond": "N5-C6", "length_angstrom": 1.470}
{"bond": "C6-N7", "length_angstrom": 1.446}

{"angle": "N1-C2-C3", "value_degrees": 109.9}
{"angle": "C2-C3-C4", "value_degrees": 109.6}
{"angle": "C3-C4-N5", "value_degrees": 130.0}
{"angle": "C4-N5-C6", "value_degrees": 119.0}
{"angle": "N5-C6-N7", "value_degrees": 113.5}

## CC(=O)[C@@H]1C[C@@H](C(=O)O)[C@@H]1O

{"bond": "C1-C2", "length_angstrom": 1.503}
{"bond": "C2=O3", "length_angstrom": 1.218}
{"bond": "C2-C4", "length_angstrom": 1.504}
{"bond": "C4-C5", "length_angstrom": 1.559}
{"bond": "C5-C6", "length_angstrom": 1.541}
{"bond": "C6-C7", "length_angstrom": 1.494}
{"bond": "C7=O8", "length_angstrom": 1.206}
{"bond": "C7-O9", "length_angstrom": 1.346}
{"bond": "C6-C10", "length_angstrom": 1.558}
{"bond": "C10-O11", "length_angstrom": 1.387}
{"bond": "C10-C4", "length_angstrom": 1.548}

{"angle": "C1-C2-O3", "value_degrees": 121.6}
{"angle": "C1-C2-C4", "value_degrees": 116.3}
{"angle": "O3-C2-C4", "value_degrees": 122.0}
{"angle": "C2-C4-C5", "value_degrees": 109.8}
{"angle": "C2-C4-C10", "value_degrees": 114.5}
{"angle": "C5-C4-C10", "value_degrees": 87.0}
{"angle": "C4-C5-C6", "value_degrees": 89.3}
{"angle": "C5-C6-C7", "value_degrees": 116.8}
{"angle": "C5-C6-C10", "value_degrees": 87.3}
{"angle": "C7-C6-C10", "value_degrees": 115.5}
{"angle": "C6-C7-O8", "value_degrees": 124.4}
{"angle": "C6-C7-O9", "value_degrees": 112.9}
{"angle": "O8-C7-O9", "value_degrees": 122.7}
{"angle": "C6-C10-O11", "value_degrees": 120.0}

## CC(=O)[C@@H]1C[C@H](C(=O)O)[C@@H]1O

{"bond": "C1-C2", "length_angstrom": 1.501}
{"bond": "C2=O3", "length_angstrom": 1.217}
{"bond": "C2-C4", "length_angstrom": 1.513}
{"bond": "C4-C5", "length_angstrom": 1.549}
{"bond": "C5-C6", "length_angstrom": 1.542}
{"bond": "C6-C7", "length_angstrom": 1.495}
{"bond": "C7=O8", "length_angstrom": 1.208}
{"bond": "C7-O9", "length_angstrom": 1.340}
{"bond": "C6-C10", "length_angstrom": 1.569}
{"bond": "C10-O11", "length_angstrom": 1.388}
{"bond": "C10-C4", "length_angstrom": 1.551}

{"angle": "C1-C2-O3", "value_degrees": 121.4}
{"angle": "C1-C2-C4", "value_degrees": 117.7}
{"angle": "O3-C2-C4", "value_degrees": 120.9}
{"angle": "C2-C4-C5", "value_degrees": 116.3}
{"angle": "C2-C4-C10", "value_degrees": 116.1}
{"angle": "C5-C4-C10", "value_degrees": 88.1}
{"angle": "C4-C5-C6", "value_degrees": 89.9}
{"angle": "C5-C6-C7", "value_degrees": 112.2}
{"angle": "C5-C6-C10", "value_degrees": 87.7}
{"angle": "C7-C6-C10", "value_degrees": 110.1}
{"angle": "C6-C7-O8", "value_degrees": 124.7}
{"angle": "C6-C7-O9", "value_degrees": 112.4}
{"angle": "O8-C7-O9", "value_degrees": 122.8}
{"angle": "C6-C10-O11", "value_degrees": 119.2}